Conformers (computed, gas phase, atoms numbered as in the SMILES, hydrogens last, ±0.4 kJ/mol)

CC(=O)[C@@H]1O[C@@H]1[N+](=O)[O-]

conformer  shape                               ΔE (kJ/mol)
1          C1-C2-C4-O5 -28°; O5-C6-N7-O8 152°  0.00
2          C1-C2-C4-O5 -172°; O5-C6-N7-O8 35°  14.58

CC(=O)[C@@H]1O[C@@H]1c1ccc(C#N)cc1

conformer  shape                               ΔE (kJ/mol)
1          C1-C2-C4-O5 -1°; O5-C6-C7-C8 36°    0.00
2          C1-C2-C4-O5 1°; O5-C6-C7-C8 -153°   0.07
3          C1-C2-C4-O5 -177°; O5-C6-C7-C8 -5°  1.81

CC(=O)[C@@H]1O[C@H]1c1ccc(C#N)cc1

conformer  shape                                 ΔE (kJ/mol)
1          C1-C2-C4-O5 13°; O5-C6-C7-C8 -165°    0.00
2          C1-C2-C4-O5 -155°; O5-C6-C7-C8 -167°  6.31

CC(=O)[C@@H]1O[C@@H]1c1ccc(C)cc1

conformer  shape                              ΔE (kJ/mol)
1          C1-C2-C4-O5 3°; O5-C6-C7-C8 -145°  0.00
2          C1-C2-C4-O5 177°; O5-C6-C7-C8 -7°  5.00

CC(=O)[C@@H]1O[C@H]1c1ccc(C)cc1

conformer  shape                                 ΔE (kJ/mol)
1          C1-C2-C4-O5 15°; O5-C6-C7-C8 -161°    0.00
2          C1-C2-C4-O5 -160°; O5-C6-C7-C8 -162°  7.41
3          C1-C2-C4-O5 -157°; O5-C6-C7-C8 -162°  7.49

CC(=O)[C@@H]1O[C@@H]1c1cccs1

conformer  shape                               ΔE (kJ/mol)
1          C1-C2-C4-O5 6°; O5-C6-C7-C8 32°     0.00
2          C1-C2-C4-O5 174°; O5-C6-C7-C8 -11°  3.76
3          C1-C2-C4-O5 176°; O5-C6-C7-C8 165°  7.53